Bonds broken and formed (calculated, isolated molecules, 298.15 K, bond dissociation enthalpies in kcal/mol, ±0.5 kcal/mol)

Cc1nc(C(N)=O)cs1 + chloromethane, CCl → CNC(=O)c1csc(C)n1 + hydrogen chloride, Cl; broken N-H in Cc1nc(C(N)=O)cs1 115.9, C-Cl in chloromethane, CCl 83.6; formed N-C in CNC(=O)c1csc(C)n1 98.8, H-Cl in hydrogen chloride, Cl 103.0; ΔH 199.5 - 201.8 = -2.3 kcal/mol

CC(=O)OCCC(C)C#N + chlorine, ClCl → CC(Cl)C#N + CC(=O)OCCCl; broken C-C in CC(=O)OCCC(C)C#N 82.6, Cl-Cl in chlorine, ClCl 57.8; formed C-Cl in CC(Cl)C#N 71.3, C-Cl in CC(=O)OCCCl 84.7; ΔH 140.4 - 156.0 = -15.6 kcal/mol